**Computed isomers (isolated molecules, 298.15 K)**

C15H20O2 (±0.012 eV)

isomer: ΔH relative to the lowest isomer listed (eV)
C=C[C@H](OC/C=C/CC)c1ccc(OC)cc1: 0.000
C=C[C@H](OC/C=C\CC)c1ccc(OC)cc1: 0.045

C9H14N4O (±0.01 eV)

C1CN[C@H]2c3nonc3CCN[C@@H]2C1: 0.000
C1CN[C@H]2c3nonc3CCN[C@H]2C1: 0.083

C15H17N (±0.011 eV)

Cc1ccc([C@H]2CCC=C[C@@H]2CC#N)cc1: 0.000
Cc1ccc([C@H]2CCC=C[C@H]2CC#N)cc1: 0.080

C11H21NOSi (±0.01 eV)

C=C[C@@H](C[C@@H](C=C)C(N)=O)[Si](C)(C)C: 0.000
C=C[C@H](C[C@@H](C=C)[Si](C)(C)C)C(N)=O: 0.013

C7H12O4S (±0.01 eV)

COCC(=O)/C=C\CS(C)(=O)=O: 0.000
COCC(=O)/C=C/CS(C)(=O)=O: 0.023

C13H12N2O2S (±0.03 eV)

C#Cc1ccc(S(C)(=O)=O)c2cccc(NN)c12: 0.000
c1ccc2c(c1)SC[C@H]2NCc1nc2c(o1)OC2: 0.686

C15H16N4O3 (±0.04 eV)

C[C@H](c1cncc(C(=O)O)c1)c1c(/C=N\O)cncc1CN: 0.000
CC(=O)[C@H]1C[C@]1(N)/C(=N/O)[C@@H](O)c1cccc2ncncc12: 0.773

C6H4O (±0.014 eV)

C#Cc1ccco1 (2-ethynylfuran): 0.000
C#CCC#CC=O: 1.581
C#C[C@H]1C=C1C=O: 2.238